**Conformers of CC(C)(C)[C@@H]1CC[C@H]1c1ccc(F)cc1, calculated (gas phase, atoms numbered as in the SMILES, hydrogens last, ±0.4 kJ/mol)**

| conformer | shape | energy above the lowest (kJ/mol) |
| --- | --- | --- |
| 1 | C1-C2-C5-C6 57°; C7-C8-C9-C10 54° | 0.0 |
| 2 | C1-C2-C5-C6 51°; C7-C8-C9-C10 -135° | 8.4 |
| 3 | C1-C2-C5-C6 -70°; C7-C8-C9-C10 -147° | 8.6 |